Conformers of CCc1ccsc1CCCC1CCCC1, calculated (isolated molecules, atoms numbered as in the SMILES, hydrogens last, from a machine-learned potential, ±0.4 kJ/mol)

conformer	shape	ΔE (kJ/mol)
1	C1-C2-C3-C4 65°; S6-C7-C8-C9 -62°; C7-C8-C9-C10 -60°; C8-C9-C10-C11 -62°; C9-C10-C11-C12 -59°	0.0
2	C1-C2-C3-C4 71°; S6-C7-C8-C9 -106°; C7-C8-C9-C10 56°; C8-C9-C10-C11 62°; C9-C10-C11-C12 179°	1.9
3	C1-C2-C3-C4 90°; S6-C7-C8-C9 70°; C7-C8-C9-C10 61°; C8-C9-C10-C11 -177°; C9-C10-C11-C12 -63°	2.0
4	C1-C2-C3-C4 70°; S6-C7-C8-C9 99°; C7-C8-C9-C10 -60°; C8-C9-C10-C11 -60°; C9-C10-C11-C12 -177°	2.5
5	C1-C2-C3-C4 86°; S6-C7-C8-C9 89°; C7-C8-C9-C10 178°; C8-C9-C10-C11 179°; C9-C10-C11-C12 -178°	3.2